**Computed conformers (isolated molecules, atoms numbered as in the SMILES, hydrogens last, from a machine-learned potential, ±0.1 kcal/mol)**

CN(CO)c1cccnc1P(C)C

conformer	shape	energy above the lowest (kcal/mol)
1	C1-N2-C3-O4 -82°; N2-C3-O4-H19 -70°; C1-N2-C5-C6 -23°; N9-C10-P11-C12 100°	0.00
2	C1-N2-C3-O4 -83°; N2-C3-O4-H19 -68°; C1-N2-C5-C6 -17°; N9-C10-P11-C12 48°	0.02
3	C1-N2-C3-O4 69°; N2-C3-O4-H19 52°; C1-N2-C5-C6 95°; N9-C10-P11-C12 4°	2.81
4	C1-N2-C3-O4 -52°; N2-C3-O4-H19 -63°; C1-N2-C5-C6 116°; N9-C10-P11-C12 113°	4.33

O=[N+]([O-])[C@H]1CNC[C@](/C=N/c2cnn[nH]2)(C(F)(F)F)C1

conformer	shape	energy above the lowest (kcal/mol)
1	O1-N2-C4-C5 -70°; C7-C8-C9-N10 101°; C9-N10-C11-C12 12°; C7-C8-C16-F17 58°; N2 on C4 equatorial; C9 on C8 equatorial; C16 on C8 axial	0.00
2	O1-N2-C4-C5 -74°; C7-C8-C9-N10 72°; C9-N10-C11-C12 -7°; C7-C8-C16-F17 59°; N2 on C4 equatorial; C9 on C8 equatorial; C16 on C8 axial	0.16
3	O1-N2-C4-C5 -93°; C7-C8-C9-N10 0°; C9-N10-C11-C12 -15°; C7-C8-C16-F17 62°; N2 on C4 equatorial; C9 on C8 equatorial; C16 on C8 axial	0.61
4	O1-N2-C4-C5 -73°; C7-C8-C9-N10 93°; C9-N10-C11-C12 -7°; C7-C8-C16-F17 -71°; N2 on C4 equatorial; C9 on C8 equatorial; C16 on C8 axial	1.42

O=[N+]([O-])[C@H]1CNC[C@@](/C=N/c2cnn[nH]2)(C(F)(F)F)C1

conformer	shape	energy above the lowest (kcal/mol)
1	O1-N2-C4-C5 98°; C7-C8-C9-N10 -2°; C9-N10-C11-C12 20°; C7-C8-C16-F17 -61°; N2 on C4 equatorial; C9 on C8 axial; C16 on C8 equatorial	0.00
2	O1-N2-C4-C5 -73°; C7-C8-C9-N10 -118°; C9-N10-C11-C12 -5°; C7-C8-C16-F17 -180°; N2 on C4 equatorial; C9 on C8 axial; C16 on C8 equatorial	0.07
3	O1-N2-C4-C5 -88°; C7-C8-C9-N10 -5°; C9-N10-C11-C12 -14°; C7-C8-C16-F17 180°; N2 on C4 equatorial; C9 on C8 axial; C16 on C8 equatorial	0.22

O=[N+]([O-])[C@H]1CNC[C@@](/C=N\c2cnn[nH]2)(C(F)(F)F)C1

conformer	shape	energy above the lowest (kcal/mol)
1	O1-N2-C4-C5 -67°; C7-C8-C9-N10 27°; C9-N10-C11-C12 86°; C7-C8-C16-F17 -62°; N2 on C4 equatorial; C9 on C8 axial; C16 on C8 equatorial	0.00
2	O1-N2-C4-C5 -98°; C7-C8-C9-N10 -148°; C9-N10-C11-C12 113°; C7-C8-C16-F17 180°; N2 on C4 equatorial; C9 on C8 axial; C16 on C8 equatorial	0.16
3	O1-N2-C4-C5 -61°; C7-C8-C9-N10 26°; C9-N10-C11-C12 -108°; C7-C8-C16-F17 -62°; N2 on C4 equatorial; C9 on C8 axial; C16 on C8 equatorial	0.77
4	O1-N2-C4-C5 -83°; C7-C8-C9-N10 -145°; C9-N10-C11-C12 117°; C7-C8-C16-F17 59°; N2 on C4 equatorial; C9 on C8 axial; C16 on C8 equatorial	1.06
5	O1-N2-C4-C5 -82°; C7-C8-C9-N10 23°; C9-N10-C11-C12 -117°; C7-C8-C16-F17 178°; N2 on C4 equatorial; C9 on C8 axial; C16 on C8 equatorial	1.12

N[C@H]1C(=O)NC(=O)[C@@H]1Br

conformer	shape	energy above the lowest (kcal/mol)
1	H10-N1-C2-C3 41°	0.00
2	H10-N1-C2-C3 68°	1.17
3	H10-N1-C2-C3 177°	2.74

N#Cc1ccc(/C=C/C=C/C=C\[N+](=O)[O-])cc1

conformer	shape	energy above the lowest (kcal/mol)
1	C5-C6-C7-C8 -176°; C7-C8-C9-C10 180°; C9-C10-C11-C12 179°; C11-C12-N13-O14 -179°	0.00
2	C5-C6-C7-C8 -10°; C7-C8-C9-C10 -19°; C9-C10-C11-C12 -179°; C11-C12-N13-O14 -1°	3.10
3	C5-C6-C7-C8 174°; C7-C8-C9-C10 -180°; C9-C10-C11-C12 20°; C11-C12-N13-O14 178°	5.84